Bond lengths and angles, calculated (gas phase, atoms numbered as in the SMILES, hydrogens last)

C(=N\c1cccs1)/c1ccccc1:

| bond | length (Å) |
| --- | --- |
| C1=N2 | 1.280 |
| N2-C3 | 1.391 |
| C3:C4 | 1.374 |
| C4:C5 | 1.419 |
| C5:C6 | 1.367 |
| C6:S7 | 1.711 |
| C1-C8 | 1.462 |
| C8:C9 | 1.399 |
| C9:C10 | 1.386 |
| C10:C11 | 1.395 |
| C11:C12 | 1.389 |
| C12:C13 | 1.390 |
| S7:C3 | 1.725 |
| C13:C8 | 1.395 |
| C1-H14 | 1.094 |
| C4-H15 | 1.079 |
| C5-H16 | 1.079 |
| C6-H17 | 1.076 |
| C9-H18 | 1.081 |
| C10-H19 | 1.081 |
| C11-H20 | 1.081 |
| C12-H21 | 1.081 |
| C13-H22 | 1.083 |

| angle | value (degrees) |
| --- | --- |
| N2-C1-C8 | 122.2 |
| C1-N2-C3 | 117.9 |
| N2-C3-C4 | 130.7 |
| N2-C3-S7 | 117.9 |
| C4-C3-S7 | 111.3 |
| C3-C4-C5 | 112.4 |
| C4-C5-C6 | 112.7 |
| C5-C6-S7 | 111.8 |
| C6-S7-C3 | 91.9 |
| C1-C8-C9 | 121.5 |
| C1-C8-C13 | 119.0 |
| C9-C8-C13 | 119.5 |
| C8-C9-C10 | 120.0 |
| C9-C10-C11 | 120.3 |

C(=N/c1ccn[nH]1)/[C@@H]1CCC[C@H]2CCC[C@H]21:

| bond | length (Å) |
| --- | --- |
| C1=N2 | 1.279 |
| N2-C3 | 1.389 |
| C3:C4 | 1.390 |
| C4:C5 | 1.406 |
| C5:N6 | 1.331 |
| N6:N7 | 1.338 |
| C1-C8 | 1.497 |
| C8-C9 | 1.536 |
| C9-C10 | 1.540 |
| C10-C11 | 1.532 |
| C11-C12 | 1.523 |
| C12-C13 | 1.543 |
| C13-C14 | 1.530 |
| C14-C15 | 1.525 |
| C15-C16 | 1.530 |
| N7:C3 | 1.356 |
| C16-C8 | 1.528 |
| C16-C12 | 1.558 |
| C1-H17 | 1.090 |
| C4-H18 | 1.073 |
| C5-H19 | 1.076 |
| N7-H20 | 1.004 |
| C8-H21 | 1.093 |
| C9-H22 | 1.090 |
| C9-H23 | 1.093 |
| C10-H24 | 1.091 |
| C10-H25 | 1.091 |
| C11-H26 | 1.094 |
| C11-H27 | 1.091 |
| C12-H28 | 1.093 |
| C13-H29 | 1.093 |
| C13-H30 | 1.089 |
| C14-H31 | 1.089 |
| C14-H32 | 1.093 |
| C15-H33 | 1.090 |
| C15-H34 | 1.094 |
| C16-H35 | 1.096 |

| angle | value (degrees) |
| --- | --- |
| N2-C1-C8 | 129.2 |
| C1-N2-C3 | 122.2 |
| N2-C3-C4 | 138.2 |
| N2-C3-N7 | 116.3 |
| C4-C3-N7 | 105.4 |
| C3-C4-C5 | 104.5 |
| C4-C5-N6 | 112.1 |
| C5-N6-N7 | 104.0 |
| N6-N7-C3 | 113.9 |
| C1-C8-C9 | 110.9 |
| C1-C8-C16 | 110.8 |
| C9-C8-C16 | 108.3 |
| C8-C9-C10 | 110.8 |
| C9-C10-C11 | 112.1 |